Isomers (calculated, gas phase, 298.15 K)

**C7H14NO3P (±0.9 kJ/mol)**

isomer	relative enthalpy (kJ/mol)
COC(=O)[C@H]1NC[C@@H](P(C)C)O1	1
COC(=O)[C@H]1NC[C@H](P(C)C)O1	0

**C13H21N3O (±3 kJ/mol)**

isomer	relative enthalpy (kJ/mol)
C#CN1CN[C@H]2NC[C@@H]3CCOCC[C@H]3C[C@H]21	348
C1CC[C@H](CCC[C@@H]2CCc3nonc32)NC1	285
C[C@H]1CCCC[C@]1(/C=N/c1ccno1)N(C)C	271
CCc1ncc(NC(=O)[C@H]2CCC[C@@H]2C)n1C	0

**C10H16N2 (±2 kJ/mol)**

isomer	relative enthalpy (kJ/mol)
CC(C)(C)c1cc(C2CC2)n[nH]1	98
CN(C)c1ccc(N(C)C)cc1	92
CN(C)CN(C)c1ccccc1	83
CN(C)CNCc1ccccc1	73
NCCNCCc1ccccc1	34
CC(C)c1cccc(N(C)C)n1	4
CC(C)(C)c1cncc(CN)c1	3
CC(C)[C@H](N)Cc1ccncc1	0

**C16H29NO (±1.2 kJ/mol)**

isomer	relative enthalpy (kJ/mol)
C[C@]12OCCCC[C@H]1CCC[C@H]1CCCCN[C@H]12	14
C[C@]12OCCCC[C@H]1CCC[C@@H]1CCCCN[C@H]12	13
C[C@]12OCCCC[C@H]1CCC[C@H]1CCCCN[C@@H]12	6
C[C@]12OCCCC[C@H]1CCC[C@@H]1CCCCN[C@@H]12	0

**C12H20N4O3S (±1.3 kJ/mol)**

isomer	relative enthalpy (kJ/mol)
CO[C@H](N[C@H]1C[C@H]2[C@H](O)S[C@H]2CCO1)n1ccc(N)n1	9
CO[C@H](N[C@H]1C[C@@H]2[C@@H](O)S[C@@H]2CCO1)n1ccc(N)n1	3
CO[C@H](N[C@H]1C[C@H]2[C@@H](O)S[C@H]2CCO1)n1ccc(N)n1	1
CO[C@H](N[C@H]1C[C@@H]2[C@@H](O)S[C@H]2CCO1)n1ccc(N)n1	0

**C6H10O4S (±0.9 kJ/mol)**

isomer	relative enthalpy (kJ/mol)
C[S@](=O)[C@H](O)CC(=O)CC=O	0
C[S@](=O)[C@@H](O)CC(=O)CC=O	0